Geometry (calculated, isolated molecules, Å, at the energy minimum)

**c1ccc(CS[C@H]2CSC[C@@H]3CCSC[C@@H]32)cc1, C15H20S3**

Rotational constants (GHz): 0.462, 0.233, 0.181

38
c1ccc(CS[C@H]2CSC[C@@H]3CCSC[C@@H]32)cc1 C15H20S3
H -3.162 0.989 2.836
H -0.937 1.460 3.214
H 3.953 -3.004 -2.384
S 1.673 1.495 -0.713
C 0.327 -1.697 -2.267
C -0.584 2.189 2.484
H 2.632 0.550 1.780
H -0.692 -1.331 -2.234
C 2.936 -2.640 -2.351
H -0.992 0.464 -0.492
C -1.103 1.898 1.077
H -0.893 -1.583 0.857
S 1.220 2.268 2.557
C -2.627 2.034 1.005
H -0.932 3.170 2.809
H -0.671 2.659 0.422
C 1.117 0.687 -2.247
H -2.935 1.996 -0.043
C -0.636 0.537 0.540
H 2.066 -4.606 -2.338
H -0.987 -0.646 2.344
H 1.140 -0.620 0.203
H 3.516 -0.573 -2.331
C -3.390 0.961 1.769
C -1.253 -0.646 1.286
H 1.212 -0.127 2.575
C 2.692 -1.274 -2.331
C 1.383 -0.788 -2.293
H 1.670 1.209 -3.028
H 0.057 0.887 -2.405
H -4.464 1.103 1.661
S -3.052 -0.697 1.135
C 1.550 0.633 1.869
H -2.912 3.016 1.392
C 0.570 -3.069 -2.283
C 1.875 -3.543 -2.326
H -0.259 -3.762 -2.261
C 0.894 0.400 0.512

**c1ccc(CS[C@H]2Cc3nc[nH]c3S2)cc1, C12H12N2S2**

Rotational constants (GHz): 1.181, 0.233, 0.221

28
c1ccc(CS[C@H]2Cc3nc[nH]c3S2)cc1 C12H12N2S2
N 4.011 -1.054 -1.999
C -2.473 -0.105 0.808
N 2.823 -2.919 -1.672
C 1.998 0.535 -1.377
H 1.647 0.959 -2.321
C 2.000 -1.863 -1.397
C -3.590 0.581 0.336
H -2.357 -1.161 0.595
C -0.285 -0.187 2.034
H -0.104 0.716 -0.720
H -2.885 3.652 1.575
H 2.613 -3.896 -1.596
C -2.771 2.599 1.358
H 4.874 -2.979 -2.296
S 1.248 0.347 1.225
C -1.500 0.553 1.556
H -4.607 2.468 0.246
C 0.786 0.129 -0.507
S 0.348 -1.631 -0.905
H -0.896 2.436 2.388
H -4.336 0.057 -0.245
C -3.741 1.933 0.610
C 4.029 -2.368 -2.031
C 2.738 -0.740 -1.599
H 2.589 1.294 -0.864
H -0.103 -0.011 3.094
C -1.657 1.914 1.823
H -0.402 -1.260 1.881

**c1ccc(CSc2ccccn2)cc1, C12H11NS**

Rotational constants (GHz): 1.137, 0.399, 0.342

25
c1ccc(CSc2ccccn2)cc1 C12H11NS
H -0.828 0.277 3.508
C 1.248 1.238 -2.522
H 0.598 -0.817 1.804
C -0.178 -2.012 -0.498
C -3.225 -0.651 1.304
H -3.278 0.394 3.180
C -2.654 -0.090 2.443
S -0.048 -1.090 -2.054
C -1.278 -0.156 2.625
C 1.099 0.174 -1.622
C -0.474 -0.776 1.673
H 0.642 1.280 -3.416
H 0.829 -2.180 -0.127
N 1.798 0.068 -0.497
H 3.649 2.867 -0.786
C -1.039 -1.338 0.531
C -2.422 -1.269 0.355
H -4.295 -0.607 1.156
H 2.319 3.050 -2.906
H -2.867 -1.697 -0.534
C 2.917 2.121 -1.055
H 3.231 0.924 0.700
C 2.684 1.036 -0.228
H -0.608 -2.966 -0.801
C 2.177 2.218 -2.232

**c1ccc(CSc2ccnnn2)nc1, C9H8N4S**

Rotational constants (GHz): 1.217, 0.399, 0.339

22
c1ccc(CSc2ccnnn2)nc1 C9H8N4S
N -1.980 -0.646 -1.502
C -1.537 -0.243 -0.305
N 2.036 0.795 2.127
C -1.701 2.065 -0.908
H 4.815 -0.564 1.182
N 1.132 -0.040 1.621
C -2.154 1.658 -2.154
H 3.217 -2.230 0.152
C 2.879 -1.373 0.715
H -1.145 -0.978 1.688
H -2.632 -0.061 -3.358
C -1.214 -1.339 0.667
H -1.008 1.363 1.014
N 3.322 0.606 1.967
C -1.383 1.098 0.037
H -1.965 -2.123 0.596
C 1.524 -1.107 0.921
H -1.593 3.114 -0.674
H -2.411 2.373 -2.922
S 0.334 -2.194 0.262
C -2.277 0.295 -2.399
C 3.743 -0.468 1.273

**c1ccc(CSc2nccc3ccnnc23)cc1, C14H11N3S**

Rotational constants (GHz): 0.794, 0.234, 0.214

29
c1ccc(CSc2nccc3ccnnc23)cc1 C14H11N3S
H -3.268 -3.459 -0.561
C 4.526 -0.303 1.679
H -0.215 2.903 1.120
C -3.948 -1.510 0.035
C 2.335 0.202 0.294
C -0.738 -0.005 -2.399
C 3.727 0.707 2.151
N 4.253 -1.034 0.568
H -1.410 -2.595 -1.934
C -2.067 -1.905 -1.419
H 1.740 2.633 2.613
S 0.913 -0.562 -1.900
H 5.443 -0.582 2.178
C -1.848 -0.532 -1.533
C 1.156 0.448 -0.494
H -2.510 1.408 -0.924
H -0.746 1.081 -2.427
C -3.735 -0.141 -0.073
H -4.758 -1.887 0.642
H -0.831 -0.383 -3.418
H 3.989 1.261 3.041
C -3.110 -2.392 -0.641
C -2.688 0.344 -0.851
N 0.298 1.389 -0.189
N 3.170 -0.782 -0.112
H -4.379 0.551 0.452
C 1.610 2.001 1.747
C 0.533 2.147 0.921
C 2.558 0.997 1.431

**c1ccc(CSc2nccnn2)nc1, C9H8N4S**

Rotational constants (GHz): 1.267, 0.389, 0.336

22
c1ccc(CSc2nccnn2)nc1 C9H8N4S
H 2.540 3.477 0.689
C 2.667 0.111 0.503
C 1.351 -0.122 0.878
C -0.902 0.787 1.563
C 2.225 2.443 0.732
H 0.951 -1.122 0.943
H 4.131 1.653 0.136
N -2.947 -1.120 -2.634
H -1.114 -0.229 1.880
N -1.421 -1.309 -0.336
C -2.308 -2.246 -2.317
N -2.833 -0.081 -1.827
H 3.328 -0.714 0.278
H -2.424 -3.072 -3.003
H -1.025 -3.252 -0.900
S -2.060 1.242 0.246
C 3.116 1.421 0.424
C 0.532 0.968 1.161
C -2.083 -0.213 -0.719
H -1.140 1.481 2.367
N 0.960 2.234 1.096
C -1.543 -2.339 -1.163